Conformers (computed, isolated molecules, atoms numbered as in the SMILES, hydrogens last, machine-learned potential, ±0.4 kJ/mol)

CN(C)[C@@H](N)C(=O)OCC(F)(F)F

conformer: shape | relative energy (kJ/mol)
- 1: C1-N2-C4-N5 -69°; N2-C4-N5-H21 81°; N2-C4-C6-O7 -91°; C4-C6-O8-C9 -174°; C6-O8-C9-C10 103° | 0.0
- 2: C1-N2-C4-N5 -67°; N2-C4-N5-H21 73°; N2-C4-C6-O7 85°; C4-C6-O8-C9 178°; C6-O8-C9-C10 -106° | 4.3
- 3: C1-N2-C4-N5 -53°; N2-C4-N5-H21 -154°; N2-C4-C6-O7 -98°; C4-C6-O8-C9 -177°; C6-O8-C9-C10 -177° | 5.0
- 4: C1-N2-C4-N5 -50°; N2-C4-N5-H21 -54°; N2-C4-C6-O7 -89°; C4-C6-O8-C9 -176°; C6-O8-C9-C10 -104° | 7.2
- 5: C1-N2-C4-N5 -64°; N2-C4-N5-H21 -60°; N2-C4-C6-O7 11°; C4-C6-O8-C9 -179°; C6-O8-C9-C10 -177° | 8.1

C=C/C=C(/C(=O)C(=O)OC)c1ccc(OC)cc1

- 1: C1-C2-C3-C4 -176°; C3-C4-C5-O6 176°; C4-C5-C7-O8 -66°; C5-C7-O9-C10 176°; C3-C4-C11-C12 -127° | 0.0
- 2: C1-C2-C3-C4 175°; C3-C4-C5-O6 -180°; C4-C5-C7-O8 71°; C5-C7-O9-C10 -176°; C3-C4-C11-C12 -52° | 0.3
- 3: C1-C2-C3-C4 -178°; C3-C4-C5-O6 7°; C4-C5-C7-O8 -106°; C5-C7-O9-C10 -179°; C3-C4-C11-C12 -124° | 0.3
- 4: C1-C2-C3-C4 178°; C3-C4-C5-O6 -4°; C4-C5-C7-O8 103°; C5-C7-O9-C10 179°; C3-C4-C11-C12 -59° | 1.1

C=C/C=C(\C(=O)C(=O)OC)c1ccc(OC)cc1

- 1: C1-C2-C3-C4 -180°; C3-C4-C5-O6 -34°; C4-C5-C7-O8 -51°; C5-C7-O9-C10 178°; C3-C4-C11-C12 141° | 0.0
- 2: C1-C2-C3-C4 180°; C3-C4-C5-O6 -33°; C4-C5-C7-O8 127°; C5-C7-O9-C10 179°; C3-C4-C11-C12 142° | 0.2
- 3: C1-C2-C3-C4 180°; C3-C4-C5-O6 31°; C4-C5-C7-O8 -126°; C5-C7-O9-C10 -179°; C3-C4-C11-C12 40° | 1.2
- 4: C1-C2-C3-C4 177°; C3-C4-C5-O6 146°; C4-C5-C7-O8 -52°; C5-C7-O9-C10 176°; C3-C4-C11-C12 146° | 7.7
- 5: C1-C2-C3-C4 -180°; C3-C4-C5-O6 -54°; C4-C5-C7-O8 51°; C5-C7-O9-C10 -178°; C3-C4-C11-C12 143° | 12.4

CC(=O)OB(O)O/N=C\c1cc([C@@H](O)P(C)C)nnc1C(C)C

- 1: C1-C2-O4-B5 180°; C2-O4-B5-O6 -1°; O4-B5-O6-H27 1°; O4-B5-O7-N8 1°; B5-O7-N8-C9 178°; hydrogen bond O6-H···O3 1.89 Å; hydrogen bond O14-H···N18 1.94 Å | 0.0
- 2: C1-C2-O4-B5 -156°; C2-O4-B5-O6 32°; O4-B5-O6-H27 176°; O4-B5-O7-N8 -175°; B5-O7-N8-C9 -178°; hydrogen bond O6-H···N8 2.16 Å; hydrogen bond O14-H···N18 1.96 Å | 5.8
- 3: C1-C2-O4-B5 -179°; C2-O4-B5-O6 0°; O4-B5-O6-H27 -1°; O4-B5-O7-N8 -7°; B5-O7-N8-C9 173°; hydrogen bond O6-H···O3 1.89 Å | 15.0
- 4: C1-C2-O4-B5 157°; C2-O4-B5-O6 134°; O4-B5-O6-H27 -8°; O4-B5-O7-N8 -7°; B5-O7-N8-C9 168°; hydrogen bond O14-H···N18 2.06 Å | 18.4
- 5: C1-C2-O4-B5 -173°; C2-O4-B5-O6 -95°; O4-B5-O6-H27 7°; O4-B5-O7-N8 -177°; B5-O7-N8-C9 -178° | 32.1